## Conformers (computed, isolated molecules, atoms numbered as in the SMILES, hydrogens last, machine-learned potential, ±0.4 kJ/mol)

### CS(=O)(=O)/C=C\C=C/c1ccc(C(F)(F)F)cc1

| conformer | shape | ΔE (kJ/mol) |
| --- | --- | --- |
| 1 | C1-S2-C5-C6 -109°; C5-C6-C7-C8 -172°; C7-C8-C9-C10 -140°; C11-C12-C13-F14 -33° | 0.00 |
| 2 | C1-S2-C5-C6 109°; C5-C6-C7-C8 172°; C7-C8-C9-C10 140°; C11-C12-C13-F14 -172° | 0.08 |
| 3 | C1-S2-C5-C6 -94°; C5-C6-C7-C8 171°; C7-C8-C9-C10 -43°; C11-C12-C13-F14 50° | 0.40 |
| 4 | C1-S2-C5-C6 98°; C5-C6-C7-C8 -173°; C7-C8-C9-C10 44°; C11-C12-C13-F14 -19° | 0.49 |

### CS(=O)(=O)/C=C\C=C\c1ccc(C(F)(F)F)cc1

| conformer | shape | ΔE (kJ/mol) |
| --- | --- | --- |
| 1 | C1-S2-C5-C6 -93°; C5-C6-C7-C8 178°; C7-C8-C9-C10 177°; C11-C12-C13-F14 21° | 0.00 |
| 2 | C1-S2-C5-C6 -111°; C5-C6-C7-C8 -179°; C7-C8-C9-C10 1°; C11-C12-C13-F14 98° | 0.24 |
| 3 | C1-S2-C5-C6 -85°; C5-C6-C7-C8 176°; C7-C8-C9-C10 173°; C11-C12-C13-F14 97° | 0.25 |
| 4 | C1-S2-C5-C6 -87°; C5-C6-C7-C8 177°; C7-C8-C9-C10 175°; C11-C12-C13-F14 81° | 0.31 |
| 5 | C1-S2-C5-C6 -55°; C5-C6-C7-C8 -36°; C7-C8-C9-C10 171°; C11-C12-C13-F14 -32° | 19.18 |

### CS(=O)(=O)/C=C/C=C\c1ccc(Cl)cc1

| conformer | shape | ΔE (kJ/mol) |
| --- | --- | --- |
| 1 | C1-S2-C5-C6 111°; C5-C6-C7-C8 -173°; C7-C8-C9-C10 38° | 0.00 |
| 2 | C1-S2-C5-C6 116°; C5-C6-C7-C8 175°; C7-C8-C9-C10 -39° | 1.46 |
| 3 | C1-S2-C5-C6 113°; C5-C6-C7-C8 44°; C7-C8-C9-C10 47° | 14.89 |
| 4 | C1-S2-C5-C6 114°; C5-C6-C7-C8 43°; C7-C8-C9-C10 -137° | 14.98 |